Geometry (computed, isolated molecules, Å, at the energy minimum):

42
C15H18ClN3O4S
O 3.16 0.79 2.07
O 1.78 -0.98 -2.52
C -2.62 0.48 3.37
C -3.25 1.54 2.75
N -1.29 0.29 3.36
O 1.60 2.26 0.81
C -1.08 2.33 2.08
C 0.40 -0.91 -2.58
H -0.62 -0.38 0.67
C -0.06 0.42 -3.08
C -0.55 1.20 2.72
C -0.21 -1.27 -1.22
H -2.12 0.15 -3.96
H 1.06 0.19 3.40
H 1.66 -3.73 0.42
H 1.03 -1.82 1.85
H 2.75 -1.71 1.44
H -0.12 0.80 -0.53
S 1.88 1.04 1.51
N -1.36 2.07 -3.94
N 0.83 0.95 2.78
H -1.29 -1.25 -1.40
O -0.15 2.59 -3.50
C -1.30 0.79 -3.69
C 0.60 1.61 -2.99
H -4.32 1.64 2.78
C 1.74 -1.67 1.03
H 0.06 -3.40 -1.47
H 2.32 -2.65 -0.80
H -3.19 -0.26 3.91
Cl -0.20 -2.15 -3.80
H -0.42 3.03 1.61
C 1.54 -2.74 -0.04
H 2.14 -0.75 -3.39
C -2.45 2.48 2.09
C 1.50 -0.30 0.40
H -2.90 3.33 1.60
C 0.08 -0.20 -0.15
H -0.59 -2.91 0.08
H 1.55 1.89 -2.59
C 0.16 -2.66 -0.68
H 2.23 -0.13 -0.40
SMILES: O=S(=O)(Nc1ccccn1)[C@H]1CCC[C@H]([C@@](O)(Cl)c2cnoc2)C1

42
C15H18ClN3O4S
H -1.41 -0.17 -1.58
C 3.93 0.16 1.16
H -0.11 1.80 0.37
C -2.06 2.28 -0.43
H 0.14 -3.08 2.67
C -1.66 -0.48 0.54
O -0.49 2.06 -3.08
C 2.38 0.99 -0.91
N 1.58 -3.55 -0.16
Cl -2.65 -2.60 1.96
H 1.39 0.51 -2.59
H 3.64 -1.77 0.24
C -0.71 1.56 -0.51
H -3.60 -0.19 1.45
N 2.66 -0.31 -0.81
N 1.57 1.32 -2.01
C 0.47 -3.00 -0.55
H -2.48 -3.33 -0.70
H -2.59 2.12 -1.37
O -2.43 -2.37 -0.66
C -3.03 0.19 0.60
S 0.22 2.27 -1.87
C 3.63 1.51 1.04
H 2.60 2.99 -0.16
C -0.39 -2.67 0.54
C 2.84 1.95 -0.01
H 0.30 -2.84 -1.61
H 0.11 -0.42 -0.70
C -1.73 -2.02 0.49
H -3.85 2.18 0.75
H -1.11 -0.25 1.46
H 4.54 -0.21 1.97
O 0.64 3.57 -1.46
C 3.43 -0.71 0.20
H -1.91 3.35 -0.31
H 4.00 2.22 1.77
H -2.38 1.94 1.67
C -2.87 1.70 0.72
C 0.34 -3.08 1.62
O 1.51 -3.60 1.23
C -0.87 0.06 -0.65
H -3.59 -0.06 -0.30
SMILES: O=S(=O)(Nc1ccccn1)[C@H]1CCC[C@@H]([C@](O)(Cl)c2cnoc2)C1

29
C8H16N2O2Si
C -2.06 -1.78 3.55
Si 1.21 1.07 -2.00
H -1.88 -2.05 1.49
H 0.24 3.11 -1.00
H -3.40 -3.05 4.61
O -1.67 -1.19 4.53
H -0.73 0.58 -3.45
H -1.15 0.37 -1.75
H -4.01 -2.49 3.04
H 0.51 3.33 -2.73
H -2.78 -3.75 3.10
C 1.82 0.39 -0.34
H -0.22 -0.87 -2.58
H 3.49 1.20 -2.98
H 2.26 1.13 -4.24
H 1.86 3.42 -1.60
C -0.37 0.21 -2.49
N -0.12 -0.44 0.87
H 2.72 -0.34 -3.37
C 0.83 0.62 0.74
N -1.55 -1.52 2.29
C 0.93 2.90 -1.82
H -0.28 -0.01 2.91
C 2.54 0.73 -3.26
C -3.13 -2.84 3.58
H 2.75 0.92 -0.09
C -0.59 -0.58 2.04
H 2.02 -0.68 -0.46
O 0.78 1.63 1.41
SMILES: CC(=O)N/C=N/C(=O)C[Si](C)(C)C

47
C16H24Br2FN3O
H 2.43 2.00 -2.79
H -0.77 -2.25 2.63
H -0.86 -0.44 4.03
N -2.66 -0.40 0.42
H 3.75 -0.03 -5.55
C -0.41 2.65 2.27
C -0.12 0.35 -0.40
C -0.35 -0.89 -1.28
H -2.30 0.15 4.75
H 3.93 -0.66 -3.16
H 0.29 -0.78 -2.16
N 3.09 0.34 -4.87
H -0.97 3.58 2.36
C 3.67 0.34 -3.53
Br 1.39 0.18 3.61
C 2.72 0.98 -2.57
C -0.90 1.68 1.50
H -3.55 -0.21 0.85
H 2.27 -0.25 -4.90
C -2.77 -1.34 -0.68
C 1.01 -0.02 1.70
O -3.59 0.32 2.69
C -1.43 -2.11 1.77
H 2.52 -0.67 -1.30
H -0.99 -2.63 0.93
C -0.42 0.28 1.16
F 1.15 2.32 -0.84
C -2.45 -0.11 2.77
C -1.70 -0.63 1.50
H -1.85 1.87 1.00
H -3.79 -1.26 -1.07
H -0.03 -1.81 -0.79
H -2.07 -0.09 -2.26
H -2.65 -2.39 -0.36
H 4.59 0.92 -3.57
H -0.78 1.12 -0.80
H -2.39 -2.59 2.01
H 2.95 0.62 0.94
Br 1.69 -1.83 1.28
N -1.85 -0.29 3.96
H 0.51 2.59 2.83
C 1.91 0.93 0.92
C 2.23 0.36 -1.51
C 1.31 0.98 -0.50
H -1.82 -1.81 -2.54
C -1.78 -1.02 -1.78
H 1.83 1.93 1.33
SMILES: C=C[C@]12[C@H](CCCN[C@]1(C)C(N)=O)[C@](F)(/C=C/CN)CC2(Br)Br

22
C8H12N2
C 0.40 0.29 2.46
C 0.04 2.05 -0.21
H -0.04 2.81 0.57
H -1.45 1.20 1.83
H 0.96 1.92 -3.31
H 0.15 -3.28 0.25
H 0.04 0.08 3.47
H -1.34 -0.52 1.49
N 0.50 2.48 -1.38
C -0.23 -0.20 -0.94
C -0.78 0.41 1.49
C 0.24 0.24 -2.18
H -0.65 -2.12 -1.74
N 0.38 -2.29 0.15
H 0.33 -0.45 -3.00
C -0.58 -1.65 -0.75
H -1.57 -1.73 -0.30
C -0.32 0.74 0.09
H 1.06 -0.52 2.15
H 1.30 -2.25 -0.26
H 0.97 1.22 2.49
C 0.59 1.57 -2.35
SMILES: CCc1cnccc1CN

30
C10H16O4
H 4.44 2.31 1.40
H -1.46 -2.66 -1.14
H -2.91 -0.45 -2.62
C 3.52 2.45 1.96
C -1.68 -0.52 -0.86
C -2.58 0.42 -0.06
H -0.44 -0.97 1.55
H -0.09 0.76 1.49
H -1.66 0.79 -2.58
O 2.80 1.21 2.04
C 0.81 -1.22 -1.01
H -2.53 0.22 1.01
O 1.80 -1.40 -0.09
C -1.88 -0.25 -2.35
H -3.62 0.30 -0.38
H -1.22 -0.88 -2.95
H -1.90 -2.21 0.51
H 1.92 -1.07 1.92
O 0.81 -1.81 -2.05
H -2.30 1.46 -0.23
C 2.44 0.71 0.85
C 0.11 -0.19 1.02
H 2.91 3.21 1.48
C 1.61 -0.55 1.02
O 2.69 1.22 -0.21
C -0.21 -0.22 -0.48
C -2.05 -1.97 -0.54
H 3.73 2.72 2.99
H -3.10 -2.13 -0.77
H 0.06 0.74 -0.92
SMILES: COC(=O)[C@H]1C[C@H](C(C)(C)C)C(=O)O1